## Bond dissociation enthalpy by substituent, calculated (gas phase, 298.15 K, from a machine-learned potential, ±2 kJ/mol)

| substituent | molecule | product | bond dissociation enthalpy (kJ/mol) |
| --- | --- | --- | --- |
| dimethylamino | CN(C)C(F)NC(=O)c1ccccc1 | CN(C)[CH]F + [NH]C(=O)c1ccccc1 | 400.0 |
| acetoxy | CC(=O)OC(F)NC(=O)c1ccccc1 | CC(=O)O[CH]F + [NH]C(=O)c1ccccc1 | 425.8 |
| isopropyl | CC(C)C(F)NC(=O)c1ccccc1 | CC(C)[CH]F + [NH]C(=O)c1ccccc1 | 416.9 |
| fluoro | O=C(NC(F)F)c1ccccc1 | [NH]C(=O)c1ccccc1 + F[CH]F | 429.1 |
| acetyl | CC(=O)C(F)NC(=O)c1ccccc1 | CC(=O)[CH]F + [NH]C(=O)c1ccccc1 | 378.3 |
| phenyl | O=C(NC(F)c1ccccc1)c1ccccc1 | [NH]C(=O)c1ccccc1 + F[CH]c1ccccc1 | 366.1 |
| methylthio | CSC(F)NC(=O)c1ccccc1 | CS[CH]F + [NH]C(=O)c1ccccc1 | 392.6 |
| tert-butyl | CC(C)(C)C(F)NC(=O)c1ccccc1 | CC(C)(C)[CH]F + [NH]C(=O)c1ccccc1 | 418.1 |
| mercapto | O=C(NC(F)S)c1ccccc1 | [NH]C(=O)c1ccccc1 + F[CH]S | 394.6 |
| carboxy | O=C(NC(F)C(=O)O)c1ccccc1 | [NH]C(=O)c1ccccc1 + O=C(O)[CH]F | 384.2 |
| methylsulfonyl | CS(=O)(=O)C(F)NC(=O)c1ccccc1 | CS(=O)(=O)[CH]F + [NH]C(=O)c1ccccc1 | 422.5 |
| hydroxymethyl | O=C(NC(F)CO)c1ccccc1 | [NH]C(=O)c1ccccc1 + OC[CH]F | 418.0 |